Spider of single atoms of H and O, H18O20, calculated

Start (Å):
O 1.01 0.12 0.00
O -0.37 0.87 0.07
H -0.79 0.39 -0.12
O -0.86 -0.38 0.07
H -0.25 -0.85 0.05
O 0.58 -0.79 -0.03
H 1.74 0.70 0.31
O 2.46 0.98 0.60
H 2.83 1.19 -0.00
O 3.40 1.45 -0.65
H 0.61 1.57 0.32
O 1.09 2.38 0.78
H 1.14 2.89 0.12
O 1.35 3.62 -0.70
H -0.67 1.63 0.47
O -1.02 2.39 0.79
H -1.29 2.87 0.01
O -1.48 3.54 -0.61
H -1.68 0.76 0.40
O -2.38 1.00 0.58
H -2.83 1.12 0.02
O -3.40 1.37 -0.56
H -1.62 -0.69 0.47
O -2.41 -0.94 0.89
H -2.89 -1.23 0.02
O -3.48 -1.39 -0.54
H -0.66 -1.74 0.39
O -1.00 -2.30 0.73
H -1.25 -2.85 0.06
O -1.39 -3.56 -0.72
H 0.79 -1.74 0.45
O 1.01 -2.27 0.77
H 1.25 -2.93 0.08
O 1.56 -3.51 -0.59
H 1.79 -0.75 0.42
O 2.32 -1.02 0.77
H 2.81 -1.16 0.06
O 3.44 -1.41 -0.60

Relaxed: HO3, 7 H2O (water), 2 HO2, HO and 5 O
Energy released: 131.5 eV, ±2%

Heated to 2200 K, 1.5 ps at each temperature: 7 H2O (water), HO2, 3 O2, 3 HO and 2 O

Spiral of single atoms of Mg, Mg29

Start (Å):
Mg (-0.63, 1.37, 0.03); Mg (-2.33, -0.05, 0.11); Mg (-1.83, -2.30, -0.08); Mg (0.22, -3.45, 0.11); Mg (2.41, -2.91, 0.03); Mg (4.11, -1.37, -0.00); Mg (4.66, 0.87, -0.03); Mg (3.82, 3.10, 0.13); Mg (2.15, 4.72, -0.02); Mg (0.14, 5.68, 0.07); Mg (-2.42, 5.52, 0.03); Mg (-4.36, 4.39, 0.02); Mg (-5.80, 2.66, -0.11); Mg (-6.75, 0.57, 0.01); Mg (-6.83, -1.74, 0.07); Mg (-6.02, -4.06, -0.02); Mg (-4.58, -5.95, -0.05); Mg (-2.62, -7.16, 0.00); Mg (-0.22, -7.83, -0.09); Mg (1.90, -7.90, 0.06); Mg (4.22, -7.15, 0.05); Mg (6.06, -5.78, -0.08); Mg (7.77, -4.03, -0.01); Mg (8.66, -1.96, 0.02); Mg (8.94, 0.29, 0.05); Mg (8.86, 2.73, 0.04); Mg (8.00, 4.84, -0.02); Mg (6.76, 6.89, 0.02); Mg (5.14, 8.59, -0.04)

Relaxed: Mg29
Energy released: 41.6 eV, ±2%

Relaxed positions (Å):
Mg 0.07 -1.32 -0.08
Mg 0.47 1.17 2.11
Mg -2.13 -1.42 -2.25
Mg 0.60 -2.29 -3.20
Mg 2.71 -3.19 -1.33
Mg 3.28 0.40 3.39
Mg 5.38 -1.15 -0.76
Mg 2.99 2.74 1.32
Mg 2.36 2.39 -3.60
Mg 2.97 -0.56 -2.71
Mg 1.48 1.22 -0.81
Mg 0.22 3.75 0.51
Mg -1.52 1.40 -0.41
Mg -3.98 -0.24 -0.22
Mg -3.12 -3.05 0.03
Mg -1.20 -3.64 2.10
Mg -0.42 -4.16 -0.86
Mg -2.02 -0.66 2.02
Mg 0.73 -1.55 3.14
Mg 2.84 -0.91 0.78
Mg 1.66 -3.89 1.39
Mg 4.66 -3.69 0.94
Mg 3.45 -2.75 3.54
Mg 5.79 -1.45 2.44
Mg 5.48 1.18 1.25
Mg 4.44 1.85 -1.43
Mg 2.53 4.29 -1.33
Mg -0.17 3.49 -2.40
Mg -0.13 0.61 -3.29

Heated to 2200 K, 1.5 ps at each temperature: Mg21 and 8 Mg

Spring of single atoms of Mg, Mg25

Start (Å):
Mg (3.47, 0.06, 0.03); Mg (2.77, 2.00, 0.54); Mg (0.81, 3.22, 0.89); Mg (-1.25, 3.23, 1.39); Mg (-2.81, 1.77, 1.85); Mg (-3.39, -0.34, 2.29); Mg (-2.45, -2.26, 2.74); Mg (-0.60, -3.35, 3.14); Mg (1.41, -2.94, 3.57); Mg (2.96, -1.59, 4.11); Mg (3.30, 0.60, 4.55); Mg (2.31, 2.45, 5.00); Mg (0.30, 3.29, 5.50); Mg (-1.72, 2.82, 5.88); Mg (-3.18, 1.33, 6.31); Mg (-3.27, -0.86, 6.80); Mg (-2.09, -2.64, 7.30); Mg (-0.13, -3.42, 7.67); Mg (1.96, -2.65, 8.13); Mg (3.27, -1.01, 8.64); Mg (3.16, 1.24, 9.06); Mg (1.85, 2.83, 9.46); Mg (-0.29, 3.22, 10.02); Mg (-2.23, 2.52, 10.31); Mg (-3.38, 0.82, 10.94)

Relaxed: Mg25
Energy released: 1067 kcal/mol, ±2%

Relaxed positions (Å):
Mg 1.42 0.51 5.29
Mg 3.06 -1.75 3.23
Mg 2.70 1.06 2.36
Mg -0.01 2.37 2.95
Mg -2.85 2.67 4.45
Mg -4.49 0.07 3.98
Mg -2.29 0.69 2.19
Mg 0.26 -0.70 2.61
Mg 0.64 -2.64 4.86
Mg 3.30 -2.02 6.16
Mg 4.50 0.41 4.75
Mg 2.62 3.21 4.50
Mg -0.17 3.27 5.76
Mg -2.38 2.58 7.58
Mg -4.68 1.09 6.75
Mg -4.17 -1.78 6.25
Mg -2.27 -2.07 3.81
Mg -1.60 -3.02 6.76
Mg 0.71 -1.50 7.73
Mg 3.12 0.53 7.81
Mg 4.75 2.75 6.57
Mg 2.11 3.50 7.60
Mg 0.21 1.36 8.26
Mg -2.27 -0.47 8.37
Mg -1.42 0.22 5.54

Heated to 2200 K, 1.5 ps at each temperature: Mg14, Mg2 and 9 Mg

Tree of single atoms of Mg and O, Mg6O6

Start (Å):
O (-0.10, -0.16, 0.13); Mg (0.06, 1.89, -0.05); O (0.04, 3.89, -0.01); Mg (-0.08, 5.76, 0.07); O (0.00, 7.78, 0.12); Mg (-0.01, 9.62, 0.05); O (-4.11, 4.17, -0.05); Mg (-2.06, 3.40, 0.03); O (2.09, 3.43, -0.07); Mg (4.11, 4.15, 0.06); O (-2.68, 7.73, 0.07); Mg (2.64, 7.55, 0.07)

Relaxed: Mg6O6
Energy released: 377 kcal/mol, ±2%

Wheel of single atoms of Cl, Na and O, Na9Cl9O9

Start (Å):
O 7.18 0.10 -0.04
Na 6.47 2.33 -0.10
Cl 5.27 4.43 0.06
O 3.49 6.13 -0.10
Na 1.08 6.79 0.01
Cl -1.20 6.76 0.01
O -3.54 6.14 -0.07
Na -5.31 4.44 0.02
Cl -6.46 2.36 -0.00
O -7.09 -0.07 -0.05
Na -6.48 -2.47 0.03
Cl -5.31 -4.42 -0.00
O -3.53 -6.15 -0.06
Na -1.18 -6.87 -0.08
Cl 1.22 -6.81 0.08
O 3.59 -6.17 0.01
Na 5.27 -4.35 0.06
Cl 6.55 -2.36 -0.10
O -4.70 -0.00 -0.07
Na -2.52 -0.08 0.07
Cl 0.05 0.07 0.03
O 2.29 -0.04 0.04
Na 4.69 -0.16 -0.04
Cl -0.07 -4.84 -0.06
O -0.02 -2.38 -0.02
Na -0.05 2.34 0.00
Cl -0.03 4.66 -0.06

Relaxed: Na9Cl9O7 and O2
Energy released: 21.1 eV, ±2%

Heated to 2200 K, 1.5 ps at each temperature: Na5Cl4O3, Na4Cl4O3, O2 and ClO

Wheel of single atoms of O and Si, Si22O5

Start (Å):
Si (5.11, -0.02, 0.00); Si (4.65, 1.64, 0.06); Si (3.82, 3.18, -0.02); Si (2.67, 4.44, -0.01); Si (0.78, 4.90, -0.04); Si (-0.85, 4.87, 0.07); Si (-2.59, 4.42, 0.02); Si (-3.81, 3.12, -0.04); Si (-4.49, 1.67, 0.08); Si (-5.07, -0.02, 0.17); Si (-4.74, -1.60, 0.01); Si (-3.76, -3.18, 0.10); Si (-2.65, -4.35, 0.04); Si (-0.93, -4.96, 0.09); Si (0.89, -4.90, -0.07); Si (2.54, -4.42, 0.04); Si (3.84, -3.10, 0.05); Si (4.62, -1.68, -0.07); O (-3.37, -0.01, -0.02); O (-1.77, 0.08, 0.05); O (-0.05, 0.02, 0.08); O (1.74, -0.01, -0.08); O (3.29, -0.02, 0.01); Si (-0.03, -3.32, -0.04); Si (-0.12, -1.65, 0.10); Si (-0.13, 1.79, -0.08); Si (-0.04, 3.40, 0.02)

Relaxed: Si22O5
Energy released: 113.3 eV, ±2%